**Vibrations, calculated (gas phase, harmonic)**

COC(=O)[C@H]1C(=O)NC(=O)[C@@H]1S, C6H7NO4S:

Vibrational wavenumbers, cm⁻¹: 24, 40, 93, 130, 142, 147, 159, 213, 235, 282, 298, 371, 424, 505, 586, 613, 642, 656, 711, 718, 799, 852, 888, 908, 965, 988, 1037, 1132, 1185, 1189, 1201, 1216, 1234, 1279, 1292, 1356, 1379, 1386, 1481, 1498, 1506, 1796, 1810, 1852, 2701, 3072, 3086, 3093, 3158, 3190, 3620
Zero-point energy: 353.7 kJ/mol
Entropy at 298.15 K (vibrations below 60 cm^-1 counted as 60): 457.5 J/(mol K)
Rotational constants (GHz): 1.250, 0.600, 0.471

NCCOc1ncn[nH]1, C4H8N4O:

Vibrational wavenumbers, cm⁻¹: 42, 72, 132, 184, 247, 315, 321, 470, 475, 481, 682, 747, 761, 858, 893, 900, 927, 969, 1026, 1075, 1109, 1116, 1147, 1204, 1226, 1271, 1295, 1324, 1350, 1400, 1450, 1460, 1506, 1509, 1556, 1627, 1662, 2998, 3070, 3089, 3131, 3274, 3513, 3598, 3693
Zero-point energy: 365.8 kJ/mol
Entropy at 298.15 K (vibrations below 60 cm^-1 counted as 60): 384.1 J/(mol K)
Rotational constants (GHz): 5.762, 0.819, 0.748

Cl[C@H]1SCC[C@H]2c3ncncc3CC[C@H]2S1, C11H13ClN2S2:

Vibrational wavenumbers, cm⁻¹: 33, 71, 99, 109, 143, 182, 199, 230, 246, 270, 294, 320, 351, 398, 407, 433, 444, 485, 538, 563, 618, 636, 661, 685, 720, 762, 789, 805, 815, 836, 865, 897, 937, 942, 969, 1000, 1011, 1052, 1060, 1084, 1120, 1143, 1177, 1185, 1194, 1200, 1209, 1214, 1225, 1235, 1258, 1279, 1291, 1308, 1317, 1345, 1357, 1380, 1385, 1390, 1438, 1469, 1480, 1487, 1491, 1497, 1601, 1626, 2988, 3025, 3033, 3040, 3058, 3064, 3080, 3082, 3097, 3104, 3119, 3154, 3191
Zero-point energy: 599.9 kJ/mol
Entropy at 298.15 K (vibrations below 60 cm^-1 counted as 60): 492.4 J/(mol K)
Rotational constants (GHz): 0.816, 0.246, 0.213

Cl[C@H]1SCC[C@@H]2c3ncncc3CC[C@H]2S1, C11H13ClN2S2:

Vibrational wavenumbers, cm⁻¹: 27, 54, 79, 137, 163, 197, 206, 219, 248, 281, 297, 318, 354, 366, 417, 446, 453, 477, 500, 567, 607, 624, 646, 681, 714, 759, 799, 810, 813, 839, 860, 876, 936, 948, 970, 1007, 1023, 1029, 1074, 1083, 1124, 1148, 1169, 1174, 1197, 1209, 1213, 1222, 1238, 1253, 1265, 1283, 1292, 1306, 1335, 1350, 1378, 1380, 1382, 1391, 1436, 1460, 1479, 1486, 1493, 1499, 1608, 1626, 3026, 3028, 3037, 3047, 3054, 3060, 3084, 3086, 3098, 3116, 3117, 3155, 3191
Zero-point energy: 600.5 kJ/mol
Entropy at 298.15 K (vibrations below 60 cm^-1 counted as 60): 492.5 J/(mol K)
Rotational constants (GHz): 0.771, 0.251, 0.228